# Geometry, computed (isolated molecules, Å, at the energy minimum)

## C=C[C@@H]1CC[C@@H]([C@@H]2CO2)C1, C9H14O

Rotational constants (GHz): 2.916, 0.705, 0.620

24
C=C[C@@H]1CC[C@@H]([C@@H]2CO2)C1
C -1.7094 1.2237 0.3972
C 0.8525 -1.2398 0.8097
H 0.7950 -2.2426 0.3783
H 2.2029 -1.5932 -1.6937
H 1.6104 -1.2576 1.5915
H -1.0998 -1.6111 1.7428
H -0.9330 1.9285 0.6860
C 3.4137 0.0817 -1.3706
H -0.2583 0.7243 -1.6760
H -3.7562 0.6602 0.9651
C -0.5243 -0.7947 1.3107
H -3.2734 2.3601 1.4696
H 1.3990 0.7297 0.1478
C 1.1715 -0.2406 -0.3061
H -2.1055 -0.7459 -0.2168
H -0.2875 -1.0347 -1.6684
C -0.1741 -0.1525 -1.0346
H 4.2090 -0.2570 -2.0184
H 3.5462 1.0359 -0.8772
C -1.2339 -0.1645 0.0846
O -2.6810 1.7801 -0.4896
H -0.4049 -0.0405 2.0920
C 2.3098 -0.6401 -1.1826
C -3.0688 1.4906 0.8588

## C=C[C@@H]1CC[C@@H]([C@H]2CO2)C1, C9H14O

Rotational constants (GHz): 2.897, 0.745, 0.692

24
C=C[C@@H]1CC[C@@H]([C@H]2CO2)C1
H -1.1152 0.2594 -1.7383
C 1.2198 -2.7292 -2.1222
C 0.5196 2.6585 1.9253
H -1.7481 -1.5460 0.1608
C -0.7366 1.0942 0.2430
H 0.7794 3.6891 2.1296
H -1.6290 0.0997 1.9929
O 1.4536 1.9565 1.0963
H 0.1864 3.0336 -0.1940
H 0.1351 0.0615 1.9316
H 2.1968 -2.5866 -1.6793
H -1.7378 1.5037 0.0919
H 0.5068 0.9187 -1.5752
C 0.1651 -2.0350 -1.6969
H -0.4331 -2.1659 1.1616
H -0.8027 -2.1997 -2.1640
C -0.2755 0.3721 -1.0493
C -0.7722 -0.0000 1.3286
H 1.2116 -0.9421 -0.2101
H 1.1352 -3.4532 -2.9196
C 0.1947 -1.0203 -0.6046
H 0.1418 2.0889 2.7650
C 0.1589 2.2601 0.5680
C -0.7546 -1.3182 0.5586